Conformers, calculated (gas phase, atoms numbered as in the SMILES, hydrogens last, from a machine-learned potential, ±0.004 eV)

CC(=O)C/C=C/C=C/C=C/c1ccc(Cl)cc1:

conformer: shape | ΔE (eV)
1: C1-C2-C4-C5 -86°; C2-C4-C5-C6 115°; C5-C6-C7-C8 -179°; C7-C8-C9-C10 -179°; C9-C10-C11-C12 5° | 0.000
2: C1-C2-C4-C5 -86°; C2-C4-C5-C6 114°; C5-C6-C7-C8 179°; C7-C8-C9-C10 179°; C9-C10-C11-C12 -6° | 0.000
3: C1-C2-C4-C5 172°; C2-C4-C5-C6 -130°; C5-C6-C7-C8 180°; C7-C8-C9-C10 -180°; C9-C10-C11-C12 3° | 0.006
4: C1-C2-C4-C5 -165°; C2-C4-C5-C6 133°; C5-C6-C7-C8 -178°; C7-C8-C9-C10 -179°; C9-C10-C11-C12 8° | 0.006

CC(=O)C/C=C/C=C/C=C\c1ccc(Cl)cc1:

1: C1-C2-C4-C5 -87°; C2-C4-C5-C6 114°; C5-C6-C7-C8 -179°; C7-C8-C9-C10 -175°; C9-C10-C11-C12 40° | 0.000
2: C1-C2-C4-C5 -84°; C2-C4-C5-C6 112°; C5-C6-C7-C8 -179°; C7-C8-C9-C10 -176°; C9-C10-C11-C12 -143° | 0.000
3: C1-C2-C4-C5 -168°; C2-C4-C5-C6 134°; C5-C6-C7-C8 -179°; C7-C8-C9-C10 176°; C9-C10-C11-C12 142° | 0.005
4: C1-C2-C4-C5 -167°; C2-C4-C5-C6 128°; C5-C6-C7-C8 -180°; C7-C8-C9-C10 -176°; C9-C10-C11-C12 39° | 0.005
5: C1-C2-C4-C5 62°; C2-C4-C5-C6 105°; C5-C6-C7-C8 179°; C7-C8-C9-C10 176°; C9-C10-C11-C12 -39° | 0.029

CC(=O)C/C=C/C=C\C=C/c1ccc(Cl)cc1:

1: C1-C2-C4-C5 83°; C2-C4-C5-C6 -111°; C5-C6-C7-C8 -178°; C7-C8-C9-C10 169°; C9-C10-C11-C12 145° | 0.000
2: C1-C2-C4-C5 165°; C2-C4-C5-C6 -131°; C5-C6-C7-C8 178°; C7-C8-C9-C10 173°; C9-C10-C11-C12 144° | 0.002
3: C1-C2-C4-C5 -169°; C2-C4-C5-C6 130°; C5-C6-C7-C8 180°; C7-C8-C9-C10 171°; C9-C10-C11-C12 144° | 0.004
4: C1-C2-C4-C5 -50°; C2-C4-C5-C6 -107°; C5-C6-C7-C8 -177°; C7-C8-C9-C10 -174°; C9-C10-C11-C12 -145° | 0.022
5: C1-C2-C4-C5 86°; C2-C4-C5-C6 -114°; C5-C6-C7-C8 -178°; C7-C8-C9-C10 53°; C9-C10-C11-C12 -154° | 0.032

CC(=O)C/C=C/C=C\C=C\c1ccc(Cl)cc1:

1: C1-C2-C4-C5 -86°; C2-C4-C5-C6 113°; C5-C6-C7-C8 179°; C7-C8-C9-C10 -179°; C9-C10-C11-C12 8° | 0.000
2: C1-C2-C4-C5 -85°; C2-C4-C5-C6 115°; C5-C6-C7-C8 -179°; C7-C8-C9-C10 179°; C9-C10-C11-C12 172° | 0.000
3: C1-C2-C4-C5 -167°; C2-C4-C5-C6 131°; C5-C6-C7-C8 -179°; C7-C8-C9-C10 179°; C9-C10-C11-C12 176° | 0.004
4: C1-C2-C4-C5 83°; C2-C4-C5-C6 25°; C5-C6-C7-C8 -178°; C7-C8-C9-C10 -180°; C9-C10-C11-C12 3° | 0.027

CC(=O)N/C=C/C=C/C=C/C(C)(C)C:

1: C1-C2-N4-C5 -179°; C2-N4-C5-C6 180°; C5-C6-C7-C8 180°; C7-C8-C9-C10 180°; C9-C10-C11-C12 0° | 0.000
2: C1-C2-N4-C5 177°; C2-N4-C5-C6 2°; C5-C6-C7-C8 -179°; C7-C8-C9-C10 -179°; C9-C10-C11-C12 0° | 0.085
3: C1-C2-N4-C5 -178°; C2-N4-C5-C6 176°; C5-C6-C7-C8 -29°; C7-C8-C9-C10 179°; C9-C10-C11-C12 118° | 0.138
4: C1-C2-N4-C5 178°; C2-N4-C5-C6 -179°; C5-C6-C7-C8 -178°; C7-C8-C9-C10 29°; C9-C10-C11-C12 123° | 0.140
5: C1-C2-N4-C5 -1°; C2-N4-C5-C6 -173°; C5-C6-C7-C8 28°; C7-C8-C9-C10 180°; C9-C10-C11-C12 121° | 0.186

CC(=O)N/C=C/C=C\C=C/C(C)(C)C:

1: C1-C2-N4-C5 -178°; C2-N4-C5-C6 180°; C5-C6-C7-C8 180°; C7-C8-C9-C10 179°; C9-C10-C11-C12 62° | 0.000
2: C1-C2-N4-C5 1°; C2-N4-C5-C6 178°; C5-C6-C7-C8 179°; C7-C8-C9-C10 -176°; C9-C10-C11-C12 60° | 0.055
3: C1-C2-N4-C5 -177°; C2-N4-C5-C6 -1°; C5-C6-C7-C8 179°; C7-C8-C9-C10 -180°; C9-C10-C11-C12 180° | 0.075
4: C1-C2-N4-C5 -178°; C2-N4-C5-C6 180°; C5-C6-C7-C8 -176°; C7-C8-C9-C10 70°; C9-C10-C11-C12 128° | 0.135
5: C1-C2-N4-C5 178°; C2-N4-C5-C6 -179°; C5-C6-C7-C8 -175°; C7-C8-C9-C10 70°; C9-C10-C11-C12 8° | 0.135